Reaction thermochemistry, calculated (gas phase, 298.15 K, from a machine-learned potential, ±3 kJ/mol):

reaction,ΔH (kJ/mol),Gibbs energy of reaction (kJ/mol)
CN(C)CC(=O)CC=[N+]=[N-] + chlorine (ClCl) → CN(CCl)CC(=O)CC=[N+]=[N-] + hydrogen chloride (Cl),-140.8,-138.9
CN(C)CC(=O)CC=[N+]=[N-] + methane (C) → CCN(C)C + [N-]=[N+]=CCC=O,44.6,32.4
CN(C)CC(=O)CC=[N+]=[N-] + methane (C) → CC(=O)CC=[N+]=[N-] + trimethylamine (CN(C)C),16.0,5.8
CN(C)CC(=O)CC=[N+]=[N-] + water (O) → CN(C)CC(=O)CCO + nitrogen (N#N),-247.3,-241.7